## Electron affinities of radicals, computed (isolated molecules, 298.15 K, machine-learned potential, ±0.4 kcal/mol)

radical: anion | electron affinity (kcal/mol)
[N-]=[N+]=NC=C[S]: [N-]=[N+]=NC=C[S-] | 53.8
[O]S(=O)(=O)CCF: O=S(=O)([O-])CCF | 111.3
O=S(=O)(O)[CH]CF: O=S(=O)(O)[CH-]CF | 62.5
[C]#CC1NC1C=O: [C-]#CC1NC1C=O | 82.0
C#CC1[N]C1C=O: C#CC1[N-]C1C=O | 48.9
C#CC1N[C]1C=O: C#CC1N[C-]1C=O | 42.7
[O]c1ccn[nH]1: [O-]c1ccn[nH]1 | 50.0
OC1=CC=N[N]1: Oc1ccn[n-]1 | 59.9
C=Cc1cccc([S])n1: C=Cc1cccc([S-])n1 | 61.4
C=C(C)CPB([O])O: C=C(C)CPB([O-])O | 65.9
N#C[CH]C(=O)OCBr: N#C[CH-]C(=O)OCBr | 75.1
O=C([N]CO)NCBr: O=C([N-]CO)NCBr | 77.1
[O]CNC(=O)NCBr: O=C(NC[O-])NCBr | 75.7